# Acidities of COC(O)(CF)CCC#N (computed, isolated molecules, 298.15 K, from a machine-learned potential, ±2 kJ/mol)

| ion formed | atom | deprotonation enthalpy (kJ/mol) |
| --- | --- | --- |
| COC([O-])(CF)CCC#N | O | 1450 |
| COC(O)(CF)C[CH-]C#N | C | 1504 |